Bond dissociation enthalpies (computed, gas phase, 298.15 K, ±0.02 eV)

**C#CCC1CCN=N1**

bond: radicals formed | bond dissociation enthalpy (eV)
- C-H: [C]#CCC1CCN=N1 + hydrogen atom ([H]) | 5.784
- C-C: [C]#C + [CH2]C1CCN=N1 | 5.438
- C-H: C#CCC1[CH]CN=N1 + hydrogen atom ([H]) | 4.283
- C-H: C#C[CH]C1CCN=N1 + hydrogen atom ([H]) | 3.892
- C-H: C#CCC1C[CH]N=N1 + hydrogen atom ([H]) | 3.728
- C-H: C#CC[C]1CCN=N1 + hydrogen atom ([H]) | 3.654
- C-C: C#C[CH2] + [CH]1CCN=N1 | 2.838

**Oc1cnc(O)cn1**

- C-O: hydroxyl radical ([OH]) + Oc1cn[c]cn1 | 4.932
- C-H: Oc1[c]nc(O)cn1 + hydrogen atom ([H]) | 4.747
- O-H: [O]c1cnc(O)cn1 + hydrogen atom ([H]) | 3.931

**C=CCC(O)CN**

- C-H: [CH]=CCC(O)CN + hydrogen atom ([H]) | 4.831
- C-H: C=[C]CC(O)CN + hydrogen atom ([H]) | 4.668
- O-H: C=CCC([O])CN + hydrogen atom ([H]) | 4.654
- C-C: vinyl radical ([CH]=C) + [CH2]C(O)CN | 4.389
- N-H: C=CCC(O)C[NH] + hydrogen atom ([H]) | 4.345
- C-O: C=CC[CH]CN + hydroxyl radical ([OH]) | 4.276
- C-H: C=CC[C](O)CN + hydrogen atom ([H]) | 4.030
- C-H: C=CCC(O)[CH]N + hydrogen atom ([H]) | 4.021
- C-N: [CH2]C(O)CC=C + amino radical ([NH2]) | 3.814
- C-H: C=C[CH]C(O)CN + hydrogen atom ([H]) | 3.777
- C-C: C=CC[CH]O + [CH2]N | 3.504
- C-C: allyl radical ([CH2]C=C) + NC[CH]O | 3.084

**Cc1cccc(C=CC[N+](=O)[O-])c1**

- C-C: Cc1c[c]ccc1 + [CH]=CC[N+](=O)[O-] | 5.096
- C-H: Cc1[c]ccc(C=CC[N+](=O)[O-])c1 + hydrogen atom ([H]) | 4.896
- C-H: Cc1c[c]cc(C=CC[N+](=O)[O-])c1 + hydrogen atom ([H]) | 4.891
- C-H: Cc1cc[c]c(C=CC[N+](=O)[O-])c1 + hydrogen atom ([H]) | 4.885
- C-H: Cc1[c]c(C=CC[N+](=O)[O-])ccc1 + hydrogen atom ([H]) | 4.865
- C-H: Cc1cccc(C=[C]C[N+](=O)[O-])c1 + hydrogen atom ([H]) | 4.815
- C-H: Cc1cccc([C]=CC[N+](=O)[O-])c1 + hydrogen atom ([H]) | 4.524
- C-C: methyl radical ([CH3]) + O=[N+]([O-])CC=Cc1c[c]ccc1 | 4.491
- C-C: [CH]=Cc1cccc(C)c1 + [CH2][N+](=O)[O-] | 4.384
- C-H: [CH2]c1cccc(C=CC[N+](=O)[O-])c1 + hydrogen atom ([H]) | 3.891
- C-H: Cc1cccc(C=C[CH][N+](=O)[O-])c1 + hydrogen atom ([H]) | 3.418
- C-N: [CH2]C=Cc1cccc(C)c1 + O=[N+][O-] | 1.816

**O=CC=Cc1ccccc1**

- C-C: [CH]=CC=O + phenyl radical ([c]1ccccc1) | 5.145
- C-H: O=CC=Cc1cc[c]cc1 + hydrogen atom ([H]) | 4.904
- C-H: O=CC=Cc1c[c]ccc1 + hydrogen atom ([H]) | 4.895
- C-H: O=C[C]=Cc1ccccc1 + hydrogen atom ([H]) | 4.884
- C-H: O=CC=Cc1[c]cccc1 + hydrogen atom ([H]) | 4.881
- C-H: O=CC=[C]c1ccccc1 + hydrogen atom ([H]) | 4.546
- C-C: formyl radical ([CH]=O) + [CH]=Cc1ccccc1 | 4.268
- C-H: O=[C]C=Cc1ccccc1 + hydrogen atom ([H]) | 3.924

**NC(=O)c1ccc2ccc([N+](=O)[O-])nc2c1**

- C-H: NC(=O)c1ccc2c[c]c([N+](=O)[O-])nc2c1 + hydrogen atom ([H]) | 5.009
- C-H: NC(=O)c1ccc2[c]cc([N+](=O)[O-])nc2c1 + hydrogen atom ([H]) | 4.927
- C-H: NC(=O)c1[c]c2nc([N+](=O)[O-])ccc2cc1 + hydrogen atom ([H]) | 4.927
- C-H: NC(=O)c1c[c]c2ccc([N+](=O)[O-])nc2c1 + hydrogen atom ([H]) | 4.921
- C-H: NC(=O)c1[c]cc2ccc([N+](=O)[O-])nc2c1 + hydrogen atom ([H]) | 4.894
- N-H: [NH]C(=O)c1ccc2ccc([N+](=O)[O-])nc2c1 + hydrogen atom ([H]) | 4.831
- C-C: N[C]=O + O=[N+]([O-])c1ccc2cc[c]cc2n1 | 4.370
- C-N: amino radical ([NH2]) + O=[C]c1ccc2ccc([N+](=O)[O-])nc2c1 | 4.308
- C-N: NC(=O)c1ccc2cc[c]nc2c1 + O=[N+][O-] | 2.833

**COc1cncc(C(F)(F)F)c1**

- C-F: COc1cncc([C](F)F)c1 + fluorine atom ([F]) | 5.158
- C-H: COc1[c]c(C(F)(F)F)cnc1 + hydrogen atom ([H]) | 4.931
- C-C: COc1c[c]cnc1 + F[C](F)F | 4.751
- C-H: COc1cn[c]c(C(F)(F)F)c1 + hydrogen atom ([H]) | 4.735
- C-H: COc1[c]ncc(C(F)(F)F)c1 + hydrogen atom ([H]) | 4.617
- C-O: methoxy radical (C[O]) + FC(F)(F)c1c[c]cnc1 | 4.449
- C-H: [CH2]Oc1cncc(C(F)(F)F)c1 + hydrogen atom ([H]) | 4.273
- C-O: methyl radical ([CH3]) + [O]c1cncc(C(F)(F)F)c1 | 2.944

**N#Cc1ccc2ccc(Cl)cc2n1**

- C-C: [C]#N + Clc1ccc2cc[c]nc2c1 | 5.401
- C-H: N#Cc1ccc2ccc(Cl)[c]c2n1 + hydrogen atom ([H]) | 5.083
- C-H: N#Cc1[c]cc2ccc(Cl)cc2n1 + hydrogen atom ([H]) | 4.987
- C-H: N#Cc1ccc2c[c]c(Cl)cc2n1 + hydrogen atom ([H]) | 4.985
- C-H: N#Cc1ccc2[c]cc(Cl)cc2n1 + hydrogen atom ([H]) | 4.924
- C-H: N#Cc1c[c]c2ccc(Cl)cc2n1 + hydrogen atom ([H]) | 4.915
- C-Cl: N#Cc1ccc2cc[c]cc2n1 + chlorine atom ([Cl]) | 4.184